**Enthalpies of isomers, computed (isolated molecules, 298.15 K)**

C9H18N4O3 (±0.011 eV):

isomer	ΔH relative to the lowest isomer listed (eV)
C[C@@]1(NNC(N)=O)CCC[C@@H](NC(=O)O)C1	0.000
C[C@@]1(NNC(N)=O)CCC[C@H](NC(=O)O)C1	0.066

C10H10F2OS (±0.01 eV):

isomer	ΔH relative to the lowest isomer listed (eV)
C=CO[C@@H](/C=C\C(F)F)c1cccs1	0.088
C=CO[C@@H](/C=C/C(F)F)c1cccs1	0.000

C5H8ClF3O3 (±0.01 eV):

isomer	ΔH relative to the lowest isomer listed (eV)
O[C@@H](CCl)[C@@H](O)COC(F)(F)F	0.003
O[C@H](CCl)[C@@H](O)COC(F)(F)F	0.000

C14H16O4 (±0.03 eV):

isomer	ΔH relative to the lowest isomer listed (eV)
O=C(O)[C@@]12CCCC[C@]1(COc1ccccc1)O2	1.016
C=C[C@@H](Cc1ccccc1)OC(=O)CCC(=O)O	0.000

C8H17NO (±0.009 eV):

isomer	ΔH relative to the lowest isomer listed (eV)
COC[C@H]1CC[C@H](N)CC1	0.000
COC[C@H]1CC[C@@H](N)CC1	0.037

C19H23N3OS (±0.015 eV):

isomer	ΔH relative to the lowest isomer listed (eV)
Cc1cccc(/C=C/[C@@]23N[C@H](C#N)SC[C@@H]2CCC[C@H]3/C=N\O)c1	0.011
Cc1cccc(/C=C/[C@@]23N[C@H](C#N)SC[C@@H]2CCC[C@H]3/C=N/O)c1	0.000
Cc1cccc(/C=C\[C@@]23N[C@@H](C#N)SC[C@H]2CCC[C@H]3/C=N\O)c1	0.359
Cc1cccc(/C=C\[C@@]23N[C@@H](C#N)SC[C@@H]2CCC[C@H]3/C=N\O)c1	0.177

C19H34O3S (±0.04 eV):

isomer	ΔH relative to the lowest isomer listed (eV)
CCO[C@@H](C[C@@H]1CCOC1)[C@@H]1CCCC[C@H]1[C@H](C)[C@H]1CCSO1	0.851
CCO[C@@H]1C[C@@H](C)C[C@H]1[C@H](C)CCC(=O)[C@H]1CC[C@@H](OC)SC1	0.000

C4H10N2O3S (±0.009 eV):

isomer	ΔH relative to the lowest isomer listed (eV)
NS(=O)(=O)[C@H]1C[C@@H](NO)C1	0.014
NS(=O)(=O)[C@H]1C[C@H](NO)C1	0.000